## Enthalpies of homolysis of CC1CCC(C)CC1 (computed, isolated molecules, 298.15 K, from a machine-learned potential, ±0.5 kcal/mol)

bond	radicals formed	enthalpy of homolysis (kcal/mol)
C-C	methyl radical, [CH3] + CC1CC[CH]CC1	89.3
C-H	C[C]1CCC(C)CC1 + hydrogen atom, [H]	97.3
C-H	CC1[CH]CC(C)CC1 + hydrogen atom, [H]	99.2
C-H	[CH2]C1CCC(C)CC1 + hydrogen atom, [H]	101.7